Bond lengths and angles of CC(=O)/C(CC(F)F)=N/O (calculated, isolated molecules, atoms numbered as in the SMILES, hydrogens last)

bond: length (Å)
C1-C2: 1.500
C2=O3: 1.215
C2-C4: 1.495
C4-C5: 1.496
C5-C6: 1.511
C6-F7: 1.358
C6-F8: 1.360
C4=N9: 1.282
N9-O10: 1.382
C1-H11: 1.088
C1-H12: 1.085
C1-H13: 1.088
C5-H14: 1.089
C5-H15: 1.086
C6-H16: 1.087
O10-H17: 0.960

angle: value (degrees)
C1-C2-O3: 122.7
C1-C2-C4: 119.0
O3-C2-C4: 118.3
C2-C4-C5: 118.5
C2-C4-N9: 115.2
C5-C4-N9: 126.4
C4-C5-C6: 111.7
C5-C6-F7: 109.0
C5-C6-F8: 110.0
F7-C6-F8: 107.1
C4-N9-O10: 112.8